Calculated positions (Å), relaxed positions (Å), forces (meV/Å, ±9) and work on the way back, half of force times distance (meV), distorted molecules. Atoms in the order of the SMILES, hydrogens last

# Cc1ccc([C@@](O)(C#N)CCC(=O)O)cc1

C1: at (-3.914, 2.246, 1.808); relaxed (-3.906, 2.233, 1.820); force (1312, 17, 1627); work (15)
C2: at (-2.717, 1.476, 1.341); relaxed (-2.728, 1.439, 1.331); force (-104, -1172, -1552); work (30)
C3: at (-2.765, 0.723, 0.122); relaxed (-2.791, 0.730, 0.131); force (-1500, 1868, 1265); work (32)
C4: at (-1.717, 0.008, -0.319); relaxed (-1.718, -0.036, -0.303); force (2110, -1595, -91); work (33)
C5: at (-0.534, -0.116, 0.461); relaxed (-0.553, -0.110, 0.456); force (-684, 1121, 293); work (9)
C6: at (0.666, -0.899, -0.043); relaxed (0.656, -0.892, -0.037); force (-650, 415, 466); work (6)
O7: at (1.436, -1.196, 1.070); relaxed (1.445, -1.226, 1.071); force (1242, -569, 107); work (14)
C8: at (0.201, -2.142, -0.697); relaxed (0.194, -2.132, -0.719); force (-31, -45, -355); work (4)
N9: at (-0.124, -3.067, -1.311); relaxed (-0.119, -3.079, -1.306); force (-2, -70, 66); work (1)
C10: at (1.400, -0.024, -1.048); relaxed (1.418, -0.032, -1.075); force (150, -485, -2031); work (31)
C11: at (2.401, -0.746, -2.017); relaxed (2.389, -0.743, -2.013); force (-1190, 449, 789); work (9)
C12: at (3.637, -1.258, -1.393); relaxed (3.648, -1.271, -1.390); force (1829, -745, 781); work (16)
O13: at (3.861, -1.459, -0.213); relaxed (3.833, -1.487, -0.214); force (-742, 217, -192); work (7)
O14: at (4.619, -1.531, -2.276); relaxed (4.593, -1.512, -2.307); force (-1497, 735, -1195); work (45)
C15: at (-0.441, 0.630, 1.653); relaxed (-0.478, 0.594, 1.654); force (-1261, -1074, -1490); work (42)
C16: at (-1.554, 1.369, 2.064); relaxed (-1.557, 1.359, 2.080); force (436, 310, 395); work (1)
H17: at (-4.515, 1.620, 2.467); relaxed (-4.540, 1.624, 2.466); force (-111, 33, 0); work (1)
H18: at (-4.513, 2.576, 1.008); relaxed (-4.518, 2.581, 0.989); force (-689, 457, -967); work (12)
H19: at (-3.557, 3.108, 2.409); relaxed (-3.584, 3.099, 2.394); force (-439, -390, -396); work (11)
H20: at (-3.674, 0.779, -0.457); relaxed (-3.692, 0.772, -0.467); force (-66, -66, -142); work (2)
H21: at (-1.781, -0.573, -1.236); relaxed (-1.799, -0.592, -1.228); force (-99, 166, 76); work (0)
H22: at (2.336, -1.442, 0.746); relaxed (2.347, -1.404, 0.759); force (-547, 252, 369); work (4)
H23: at (1.907, 0.757, -0.537); relaxed (1.920, 0.752, -0.504); force (410, 558, 760); work (14)
H24: at (0.651, 0.490, -1.685); relaxed (0.670, 0.454, -1.701); force (365, -468, 243); work (10)
H25: at (2.675, -0.062, -2.796); relaxed (2.683, -0.070, -2.817); force (211, 326, -457); work (4)
H26: at (1.896, -1.578, -2.497); relaxed (1.903, -1.594, -2.496); force (-11, -229, -131); work (2)
H27: at (5.376, -1.862, -1.821); relaxed (5.349, -1.886, -1.838); force (712, -390, 811); work (-12)
H28: at (0.405, 0.511, 2.270); relaxed (0.419, 0.526, 2.251); force (785, 88, 524); work (1)
H29: at (-1.488, 1.885, 3.000); relaxed (-1.487, 1.901, 3.014); force (60, 284, 426); work (5)

Sum of the work: 349 meV. Energy above the relaxed shape: 351 meV

# C=C(C)C[C@@H](CO)[S@@](C)=O

C1: at (0.604, -0.248, -2.624); relaxed (0.620, -0.173, -2.595); force (6369, 15137, 5374); work (697)
C2: at (0.207, 0.730, -1.432); relaxed (0.196, 0.630, -1.617); force (184, -8902, -7513); work (1139)
C3: at (0.874, 1.940, -1.268); relaxed (0.883, 1.922, -1.292); force (2440, 1105, -2823); work (35)
C4: at (-0.999, 0.219, -0.773); relaxed (-1.011, 0.285, -0.786); force (2580, 4578, 4381); work (107)
C5: at (-0.712, -0.092, 0.778); relaxed (-0.704, -0.071, 0.671); force (1603, 2368, -2723); work (177)
C6: at (-2.020, -0.329, 1.395); relaxed (-1.990, -0.290, 1.469); force (-315, 3333, 3471); work (189)
O7: at (-1.810, -0.274, 2.842); relaxed (-1.763, -0.324, 2.855); force (1439, -3410, -496); work (116)
S8: at (0.224, -1.576, 0.768); relaxed (0.246, -1.638, 0.732); force (324, -1435, 1025); work (30)
C9: at (1.884, -0.878, 0.867); relaxed (1.889, -0.938, 0.872); force (-1631, -6130, 3497); work (189)
O10: at (-0.036, -2.269, 2.105); relaxed (-0.034, -2.274, 2.055); force (361, 636, -977); work (23)
H11: at (1.615, 0.072, -3.147); relaxed (1.486, 0.080, -3.192); force (-2379, -934, 841); work (131)
H12: at (0.222, -1.054, -2.732); relaxed (0.108, -1.098, -2.824); force (-4862, -9870, -1399); work (559)
H13: at (0.186, 2.710, -1.485); relaxed (0.192, 2.760, -1.408); force (-377, 1447, -48); work (33)
H14: at (1.802, 1.968, -1.950); relaxed (1.740, 2.089, -1.940); force (-1618, 223, 687); work (67)
H15: at (1.280, 2.005, -0.344); relaxed (1.228, 1.943, -0.256); force (960, 773, 3258); work (94)
H16: at (-1.499, -0.477, -1.252); relaxed (-1.550, -0.546, -1.246); force (-1941, -3726, -2241); work (171)
H17: at (-1.655, 1.056, -0.669); relaxed (-1.688, 1.144, -0.772); force (-870, 748, -29); work (49)
H18: at (-0.040, 0.852, 1.150); relaxed (-0.124, 0.706, 1.171); force (-2064, -2309, -242); work (253)
H19: at (-2.640, 0.600, 1.234); relaxed (-2.657, 0.548, 1.272); force (226, -1251, -282); work (25)
H20: at (-2.511, -1.225, 1.123); relaxed (-2.489, -1.202, 1.120); force (-459, -882, -618); work (-14)
H21: at (-1.203, -1.150, 2.957); relaxed (-1.191, -1.092, 3.002); force (-1701, 2673, -10); work (67)
H22: at (2.157, -0.461, 0.054); relaxed (2.111, -0.354, -0.018); force (1716, 2852, -5742); work (320)
H23: at (2.470, -1.823, 1.045); relaxed (2.578, -1.775, 0.953); force (-242, 1169, 13); work (14)
H24: at (1.878, -0.257, 1.666); relaxed (1.925, -0.331, 1.775); force (258, 1807, 2598); work (81)

Sum of the work: 4550 meV. Energy above the relaxed shape: 4648 meV

# CC(C)(C)/C=C\C(=O)OCC(F)(F)F

C1: at (-2.084, -1.331, 0.035); relaxed (-2.084, -1.331, 0.035); force (8, 14, 1); work (0)
C2: at (-1.143, -1.298, 1.243); relaxed (-1.143, -1.298, 1.243); force (10, 19, -3); work (0)
C3: at (-1.927, -1.734, 2.483); relaxed (-1.927, -1.734, 2.483); force (-13, 7, 12); work (0)
C4: at (0.024, -2.270, 1.040); relaxed (0.024, -2.270, 1.040); force (5, 14, -6); work (0)
C5: at (-0.638, 0.108, 1.495); relaxed (-0.638, 0.108, 1.495); force (-24, -51, -1); work (0)
C6: at (0.085, 0.956, 0.747); relaxed (0.085, 0.956, 0.747); force (39, 44, -19); work (0)
C7: at (0.629, 0.742, -0.604); relaxed (0.629, 0.742, -0.604); force (-45, -26, 42); work (0)
O8: at (0.554, -0.233, -1.308); relaxed (0.554, -0.233, -1.308); force (28, 10, -35); work (0)
O9: at (1.283, 1.864, -1.005); relaxed (1.283, 1.864, -1.005); force (52, -15, -14); work (0)
C10: at (1.847, 1.767, -2.299); relaxed (1.847, 1.767, -2.299); force (-672, 536, 104); work (0)
C11: at (2.520, 3.085, -2.581); relaxed (2.520, 3.085, -2.581); force (-965, 2277, -149); work (0)
F12: at (3.073, 3.044, -3.797); relaxed (3.073, 3.044, -3.797); force (-735, 521, 753); work (0)
F13: at (1.485, 4.304, -2.554); relaxed (1.658, 4.101, -2.558); force (3193, -3736, -112); work (656)
F14: at (3.485, 3.352, -1.703); relaxed (3.485, 3.352, -1.703); force (-1002, 347, -523); work (0)
H15: at (-2.486, -2.338, -0.080); relaxed (-2.486, -2.338, -0.080); force (-9, -15, 0); work (0)
H16: at (-1.565, -1.061, -0.879); relaxed (-1.565, -1.061, -0.879); force (1, 2, -2); work (0)
H17: at (-2.921, -0.648, 0.183); relaxed (-2.921, -0.648, 0.183); force (-7, 1, -4); work (0)
H18: at (-2.315, -2.743, 2.346); relaxed (-2.315, -2.743, 2.346); force (-5, -8, 0); work (0)
H19: at (-1.291, -1.733, 3.369); relaxed (-1.291, -1.733, 3.369); force (-1, 5, -1); work (0)
H20: at (-2.772, -1.067, 2.667); relaxed (-2.772, -1.067, 2.667); force (13, -10, -5); work (0)
H21: at (0.687, -2.260, 1.906); relaxed (0.687, -2.260, 1.906); force (2, -4, 2); work (0)
H22: at (0.598, -2.019, 0.153); relaxed (0.598, -2.019, 0.153); force (-4, -6, 5); work (0)
H23: at (-0.367, -3.281, 0.925); relaxed (-0.367, -3.281, 0.925); force (2, -4, 3); work (0)
H24: at (-0.917, 0.512, 2.464); relaxed (-0.917, 0.512, 2.464); force (2, 5, 1); work (0)
H25: at (0.316, 1.928, 1.158); relaxed (0.316, 1.928, 1.158); force (1, 1, -10); work (0)
H26: at (1.082, 1.590, -3.052); relaxed (1.082, 1.590, -3.052); force (5, -14, -4); work (0)
H27: at (2.588, 0.971, -2.348); relaxed (2.588, 0.971, -2.348); force (117, 87, -37); work (0)

Sum of the work: 656 meV. Energy above the relaxed shape: 856 meV

# CC(=O)CCO/C=C\c1ccco1

C1: at (1.093, 1.062, -1.792); relaxed (1.074, 1.080, -1.787); force (-2262, 1268, 961); work (35)
C2: at (1.632, 1.651, -0.528); relaxed (1.639, 1.647, -0.519); force (720, -1418, 103); work (6)
O3: at (1.452, 2.769, -0.151); relaxed (1.422, 2.780, -0.151); force (-453, 1294, 136); work (14)
C4: at (2.500, 0.732, 0.342); relaxed (2.493, 0.723, 0.339); force (220, -427, -1201); work (3)
C5: at (1.856, 0.539, 1.649); relaxed (1.840, 0.551, 1.697); force (-595, 544, 2831); work (76)
O6: at (0.530, -0.011, 1.546); relaxed (0.536, -0.006, 1.554); force (294, -164, -412); work (-1)
C7: at (0.520, -1.342, 1.252); relaxed (0.521, -1.332, 1.267); force (205, 114, 126); work (2)
C8: at (-0.503, -1.924, 0.609); relaxed (-0.505, -1.905, 0.624); force (-440, 160, -101); work (1)
C9: at (-1.665, -1.185, 0.103); relaxed (-1.654, -1.202, 0.110); force (701, -2342, 110); work (24)
C10: at (-2.120, 0.068, 0.157); relaxed (-2.076, 0.097, 0.126); force (910, 2509, 458); work (49)
C11: at (-3.303, 0.160, -0.590); relaxed (-3.306, 0.129, -0.600); force (-210, -2906, -457); work (48)
C12: at (-3.524, -1.147, -0.997); relaxed (-3.542, -1.144, -1.000); force (-2307, 1861, -1162); work (25)
O13: at (-2.574, -1.951, -0.618); relaxed (-2.551, -1.971, -0.582); force (1765, -948, 947); work (47)
H14: at (0.422, 0.230, -1.531); relaxed (0.439, 0.226, -1.539); force (314, 55, -100); work (3)
H15: at (0.490, 1.835, -2.301); relaxed (0.495, 1.832, -2.313); force (387, -436, 71); work (1)
H16: at (1.880, 0.731, -2.384); relaxed (1.882, 0.711, -2.421); force (1331, -730, -1157); work (30)
H17: at (3.468, 1.227, 0.457); relaxed (3.472, 1.188, 0.466); force (-47, -176, 65); work (4)
H18: at (2.632, -0.263, -0.109); relaxed (2.628, -0.247, -0.142); force (143, 376, -156); work (5)
H19: at (1.680, 1.518, 2.163); relaxed (1.696, 1.520, 2.168); force (293, -774, -488); work (0)
H20: at (2.455, -0.104, 2.357); relaxed (2.444, -0.084, 2.350); force (-428, 516, -758); work (10)
H21: at (1.397, -1.873, 1.623); relaxed (1.369, -1.908, 1.621); force (-282, -174, -152); work (7)
H22: at (-0.496, -3.011, 0.483); relaxed (-0.478, -2.974, 0.480); force (-6, 531, -10); work (10)
H23: at (-1.591, 0.905, 0.599); relaxed (-1.571, 0.914, 0.606); force (-137, -349, 65); work (-3)
H24: at (-3.924, 0.962, -0.811); relaxed (-3.929, 0.984, -0.793); force (-752, 1258, -130); work (15)
H25: at (-4.343, -1.599, -1.578); relaxed (-4.335, -1.606, -1.560); force (632, 359, 411); work (5)

Sum of the work: 416 meV. Energy above the relaxed shape: 413 meV